Computed bonds broken and formed (gas phase, 298.15 K, bond dissociation enthalpies in kJ/mol, ±2 kJ/mol)

Brc1cc(-c2ccccc2)no1 + Cl -> Clc1cc(-c2ccccc2)no1 + Br
Broken: C-Br in Brc1cc(-c2ccccc2)no1 353.6, Cl-H in Cl 431.1
Formed: C-Cl in Clc1cc(-c2ccccc2)no1 416.6, Br-H in Br 364.7
ΔH = 784.7 - 781.3 = 3.4 kJ/mol

C#Cc1cc(C#C)on1 + Cl -> C#CCl + C#Cc1ccno1
Broken: C-C in C#Cc1cc(C#C)on1 592.4, Cl-H in Cl 431.1
Formed: C-Cl in C#CCl 458.6, C-H in C#Cc1ccno1 490.1
ΔH = 1023.5 - 948.7 = 74.8 kJ/mol

C#Cc1cc(C(=O)O)no1 + CCl -> CC#Cc1cc(C(=O)O)no1 + Cl
Broken: C-H in C#Cc1cc(C(=O)O)no1 554.4, C-Cl in CCl 349.7
Formed: C-C in CC#Cc1cc(C(=O)O)no1 531.0, H-Cl in Cl 431.1
ΔH = 904.1 - 962.1 = -58.0 kJ/mol